# Computed geometry (gas phase, Å, at the energy minimum)

37
C12H18N4OS2
H -3.7512 -0.5815 -0.9768
C -3.0501 -0.4953 -0.1497
H 4.9523 -1.1384 -0.9023
H 1.2332 -1.5020 3.2265
S -2.2224 2.2881 -0.6419
O 3.2575 -0.7425 -3.5342
N -0.1306 -1.9243 1.7004
H 0.2777 -0.3168 -1.3691
H 0.8898 2.4139 -0.1549
C -2.1909 -1.7590 0.0809
H -0.5167 3.4941 -1.7830
H -2.7436 -2.5862 0.5211
H -1.8236 -0.8753 1.8868
C 2.8438 -0.4975 -1.4442
H -1.6385 0.2261 -1.4641
C 0.3223 -1.0850 2.8015
H -1.7439 -2.0947 -0.8577
N 2.2854 -0.3819 -2.6193
H -1.3937 1.0872 2.3226
C 0.4494 0.3371 -0.5139
H -0.4672 -1.1181 3.5635
H -3.6106 -0.2567 0.7556
H 1.3479 1.8475 -1.7466
C -1.1784 -1.1691 1.0491
C -0.4743 1.0201 1.7248
C 0.5589 1.8037 -0.9942
H 0.9728 0.8236 3.1778
H 0.6419 -2.0855 1.0652
C -1.9511 0.5207 -0.4586
C 4.1905 -0.9354 -1.6338
S 2.1007 -0.1807 0.1057
C -0.6930 2.4316 -1.6224
N 4.4187 -1.0789 -2.9033
C -0.7432 0.2008 0.4607
H -0.1431 2.0368 1.5299
H -0.8932 1.9753 -2.5933
N 0.6165 0.2982 2.3915

Structure: c1nonc1S[C@@H]1CCS[C@@H]2CC[C@H]3NCNC[C@@]321